Computed forces (kcal/mol/Å, ±0.2) and positions (Å), distorted molecules. Atoms in the order of the SMILES, hydrogens last

NC(=O)[C@H]1CC[C@@H](CF)C1

Energy above the relaxed shape: 33.9 kcal/mol

22
forces, positions
N 53.7 -52.8 9.9 0.081 -2.512 -1.689
C 34.1 16.2 32.5 0.438 -1.422 -1.042
O -17.4 0.1 -14.1 1.462 -1.371 -0.349
C 23.7 47.5 77.9 -0.547 -0.325 -1.116
C 90.6 122.0 -11.1 -1.539 -0.502 0.121
C -106.3 104.1 -12.8 -0.688 0.073 1.320
C -46.3 18.1 -76.2 0.125 1.282 0.834
C -35.8 34.1 -4.1 1.466 1.417 1.422
F 17.0 22.9 -10.1 2.016 2.574 0.950
C -27.9 -8.8 3.8 0.178 1.066 -0.783
H -56.6 0.6 -36.6 -0.710 -2.574 -2.210
H -3.6 11.4 2.7 0.667 -3.340 -1.654
H -21.5 0.4 -39.3 -1.063 -0.300 -2.016
H -30.8 5.3 -3.1 -2.315 0.190 -0.060
H -38.8 -102.5 16.1 -1.771 -1.448 0.245
H 19.1 -26.3 -31.5 -1.336 0.467 2.200
H 77.0 -89.3 44.8 -0.073 -0.615 1.629
H 15.3 -38.3 5.0 -0.420 2.294 0.947
H 4.0 -2.7 41.6 1.356 1.543 2.454
H 39.2 -50.7 -11.6 2.065 0.637 1.153
H 7.2 -2.3 5.3 1.171 1.088 -1.212
H 4.0 -8.9 10.8 -0.380 1.870 -1.305

OCC/C=C/[C@H]1C[C@@H]1CCl

Energy above the relaxed shape: 104.7 kcal/mol

23
forces, positions
O 1.8 161.7 -13.9 -0.695 -1.566 3.096
C 2.2 -118.2 -123.1 -1.131 -2.335 2.123
C -130.6 4.9 -70.8 -0.028 -2.496 0.916
C 148.4 -22.4 77.1 -0.242 -1.125 0.194
C -14.4 45.0 -81.2 0.842 -0.318 0.461
C -18.9 48.3 58.1 0.978 0.993 -0.375
C -78.6 134.8 72.1 1.713 1.228 -1.695
C 126.6 -0.7 68.9 0.041 1.392 -1.547
C -36.6 63.7 -38.3 -0.460 2.745 -1.582
Cl 36.7 -2.2 -11.1 -2.261 2.826 -0.931
H 2.9 -100.6 52.4 -0.655 -0.504 2.600
H 21.0 14.1 51.7 -2.080 -2.233 1.440
H -22.6 -0.3 18.9 -1.048 -3.375 2.435
H 36.7 14.0 -1.3 0.853 -2.854 1.369
H 12.4 34.5 65.1 -0.360 -3.293 0.015
H -26.3 -5.7 -16.0 -1.059 -0.732 -0.332
H -22.6 -16.4 -2.3 1.785 -0.491 1.010
H -3.0 -36.6 -45.0 1.095 1.876 0.419
H 32.9 -63.0 -49.6 2.115 0.422 -2.119
H -13.8 -70.1 -2.1 2.168 2.333 -1.761
H -34.8 -38.9 -29.8 -0.495 0.625 -1.947
H -15.3 -2.8 11.4 -0.520 3.038 -2.651
H -4.2 -43.1 8.6 0.041 3.675 -1.166

CC/C=N/OC(=O)CCCO

Energy above the relaxed shape: 56.4 kcal/mol

24
forces, positions
C 57.5 -97.7 47.2 1.214 -3.824 2.066
C -57.5 119.4 42.8 1.840 -2.935 1.102
C 6.4 -176.0 -48.7 0.683 -2.030 0.570
N 10.5 156.9 27.6 0.673 -0.843 0.570
O 22.8 -17.4 0.4 -0.514 -0.293 -0.006
C -147.4 -100.2 -109.7 -0.580 1.059 0.215
O 101.2 96.8 91.5 0.094 1.667 0.879
C 93.5 124.1 84.1 -1.860 1.470 -0.620
C -12.5 9.4 -44.0 -1.357 2.131 -1.861
C -35.4 -35.3 56.1 -0.213 3.154 -1.753
O 25.9 -34.8 111.6 -0.475 4.123 -0.775
H -21.2 26.7 10.5 0.823 -3.448 2.971
H -16.9 24.1 -20.3 2.014 -4.522 2.546
H -17.6 4.9 -10.4 0.586 -4.599 1.663
H -0.1 -10.2 3.0 2.537 -2.212 1.547
H 34.8 -44.4 -65.7 2.297 -3.359 0.320
H 0.4 -1.0 18.5 -0.075 -2.555 -0.054
H 5.5 -32.3 -23.9 -2.306 2.301 0.045
H -60.0 -73.6 -15.5 -2.458 0.689 -0.724
H -5.4 9.7 1.9 -2.202 2.622 -2.333
H 13.0 -9.0 -1.0 -1.126 1.392 -2.620
H 26.0 -13.1 -1.6 0.690 2.657 -1.511
H 7.6 25.5 -62.9 -0.125 3.694 -2.610
H -30.8 47.6 -91.6 -0.178 3.638 0.193

CS(=O)(=O)C(=O)/C=C/[C@H](O)CO

Energy above the relaxed shape: 236.1 kcal/mol

22
forces, positions
C -262.6 -10.6 -218.2 -1.817 2.608 2.617
S 61.6 -192.3 -63.5 -1.461 1.268 1.756
O -9.9 70.1 -31.2 -1.190 0.085 2.651
O 6.5 31.0 36.3 -2.365 0.940 0.642
C 10.1 -44.7 -11.8 0.159 1.830 0.874
O 28.6 41.9 -6.4 0.345 2.959 1.174
C -312.1 -133.5 185.2 0.971 0.899 -0.069
C 128.8 132.9 -152.5 0.522 -0.538 0.033
C 41.9 -7.5 203.4 1.231 -1.414 -1.094
O -201.5 345.1 321.2 2.470 -0.851 -1.479
C -232.9 192.0 -3.2 0.581 -2.150 -2.092
O 76.9 -119.1 -70.8 1.250 -2.826 -2.909
H 148.1 87.5 145.1 -1.152 2.926 3.154
H 45.1 -13.9 65.6 -2.228 3.253 1.597
H 23.0 10.4 43.2 -2.899 2.321 2.751
H 229.1 46.2 -111.6 1.776 0.937 -0.465
H -90.7 -30.6 44.6 -0.362 -0.879 0.301
H 31.4 37.0 -44.0 1.262 -2.395 -0.142
H 189.9 -369.0 -326.7 2.703 -1.406 -1.937
H -0.6 -48.5 42.3 0.259 -1.146 -2.869
H 73.2 1.7 -39.7 -0.560 -2.461 -1.589
H 16.0 -26.2 -7.5 1.177 -3.721 -2.598

C[S@](=O)C1=C[C@H]1C=O

Energy above the relaxed shape: 67.8 kcal/mol

14
forces, positions
C 34.3 79.6 -67.8 -0.585 1.362 1.776
S 115.4 102.0 42.4 0.876 0.432 1.291
O -84.7 -82.5 -1.4 2.122 1.592 1.302
C -60.3 -4.7 232.4 0.578 0.086 -0.337
C 14.6 -36.5 -168.4 0.940 0.082 -1.453
C 14.9 17.6 -46.7 -0.442 -0.751 -0.950
C 139.8 61.1 59.2 -0.509 -2.219 -1.058
O -57.5 -53.2 -20.2 -1.459 -2.840 -1.285
H -47.2 -19.6 9.1 -1.325 0.649 1.642
H 5.8 -57.9 38.6 -0.708 2.310 1.014
H -3.8 -14.5 7.2 -0.385 1.826 2.733
H 31.5 11.1 -47.3 1.553 0.342 -2.217
H -44.6 8.6 -12.2 -1.256 -0.162 -1.210
H -58.0 -11.0 -25.1 0.662 -2.547 -0.696

CS(=O)(=O)/C=C/Br

Energy above the relaxed shape: 23.9 kcal/mol

12
forces, positions
C 21.7 -5.1 80.5 -0.269 0.068 -1.803
S -186.0 66.1 22.5 0.382 -0.826 -0.357
O 18.8 10.2 -3.9 -0.592 -1.811 0.054
O 179.9 -56.4 -36.5 1.647 -1.110 -0.694
C -67.6 -58.8 38.8 0.426 0.451 0.883
C 116.4 108.4 -54.2 -0.418 0.222 1.947
Br -3.4 7.9 13.9 -0.387 1.405 3.366
H -1.8 -46.5 -58.3 -0.202 -0.607 -2.552
H -48.4 13.6 1.9 -1.216 0.379 -1.540
H 23.2 30.3 -8.8 0.381 0.871 -1.937
H 21.1 22.4 -2.3 1.076 1.263 0.786
H -73.9 -92.0 6.3 -1.051 -0.513 2.024

CC(=O)C/C=C(/C)OC(F)(F)F

Energy above the relaxed shape: 3.7 kcal/mol

21
forces, positions
C -31.3 -0.7 44.5 0.302 3.536 0.140
C -1.7 -1.1 2.0 0.018 2.310 -0.686
O 0.4 0.8 0.2 -0.483 2.376 -1.786
C 0.3 0.3 0.2 0.412 0.986 -0.056
C 0.3 0.7 -0.5 -0.033 -0.190 -0.856
C -0.2 -0.9 0.4 -0.487 -1.335 -0.362
C -0.2 -0.4 -0.2 -1.003 -2.497 -1.137
O -0.1 0.1 0.2 -0.629 -1.474 1.039
C 0.2 0.0 -0.2 0.400 -2.025 1.700
F -0.1 0.1 0.3 0.065 -2.114 2.975
F 0.0 -0.1 -0.1 1.518 -1.297 1.614
F 0.0 0.2 -0.1 0.708 -3.249 1.261
H -1.1 -0.1 2.1 1.340 3.537 0.472
H 34.9 0.5 -50.2 -0.384 3.524 1.124
H -1.6 0.5 1.5 0.094 4.429 -0.440
H 0.0 -0.2 0.0 1.502 0.999 0.045
H 0.0 0.0 -0.1 0.026 0.946 0.963
H 0.0 -0.1 -0.1 -0.009 -0.089 -1.931
H -0.2 0.2 0.0 -0.425 -3.397 -0.933
H 0.0 0.1 0.1 -0.957 -2.281 -2.201
H 0.3 0.1 0.1 -2.039 -2.696 -0.862

N#Cc1ccc(CC(=O)SCN)cc1

Energy above the relaxed shape: 164.8 kcal/mol

24
forces, positions
N -69.8 236.9 96.2 1.341 -5.339 -0.766
C 265.1 -895.2 -361.1 0.944 -3.993 -0.220
C -175.0 591.6 238.3 0.656 -3.021 0.171
C 16.3 48.3 18.3 1.636 -2.084 0.505
C 7.2 -7.4 -3.2 1.265 -0.847 1.005
C -1.2 6.6 2.5 -0.084 -0.529 1.179
C 0.1 -2.0 -0.2 -0.479 0.835 1.686
C 0.8 1.1 -1.1 -0.235 1.863 0.595
O -0.6 -0.6 0.3 0.857 2.339 0.383
S 0.0 -0.2 0.6 -1.662 2.232 -0.372
C 0.0 0.3 -0.4 -0.856 3.326 -1.619
N 0.0 0.3 0.0 0.061 2.704 -2.520
C -3.6 -10.1 -3.8 -1.054 -1.468 0.838
C -40.2 33.3 14.3 -0.693 -2.711 0.339
H -1.8 -1.9 -0.7 2.680 -2.333 0.370
H 0.2 0.1 0.0 2.020 -0.115 1.255
H 0.3 0.3 0.3 0.137 1.120 2.537
H -0.2 0.1 0.0 -1.526 0.840 1.982
H 0.1 -0.1 0.1 -1.690 3.768 -2.158
H 0.0 0.0 0.0 -0.347 4.099 -1.051
H -0.2 -0.2 -0.2 -0.369 1.952 -3.037
H 0.2 -0.1 0.2 0.857 2.340 -2.016
H 0.2 0.0 -0.1 -2.101 -1.225 0.964
H 2.3 -1.0 -0.4 -1.447 -3.440 0.079